Enthalpies of homolysis, calculated (isolated molecules, 298.15 K, some bonds left out, ±1.7 kJ/mol)

BCNC(C)=O

bond,radicals formed,enthalpy of homolysis (kJ/mol)
C-B,[BH2] + [CH2]NC(C)=O,403.6
C-N,B[CH2] + CC([NH])=O,361.4
C-N,BC[NH] + C[C]=O,401.4
C-C,BCN[C]=O + [CH3],369.1
B-H,[BH]CNC(C)=O + [H],437.1
C-H,B[CH]NC(C)=O + [H],313.9
C-H,BCNC([CH2])=O + [H],412.0

BCOc1ccccc1

bond,radicals formed,enthalpy of homolysis (kJ/mol)
C-B,[BH2] + [CH2]Oc1ccccc1,416.4
C-O,B[CH2] + [O]c1ccccc1,235.6
B-H,[BH]COc1ccccc1 + [H],441.6
C-H,B[CH]Oc1ccccc1 + [H],331.5
C-H,BCOc1[c]cccc1 + [H],469.9
C-H,BCOc1c[c]ccc1 + [H],470.1
C-H,BCOc1cc[c]cc1 + [H],475.6

BCS

bond,radicals formed,enthalpy of homolysis (kJ/mol)
C-B,[BH2] + [CH2]S,405.3
C-S,B[CH2] + [SH],275.0
C-H,B[CH]S + [H],321.8

BCS(C)(=O)=O

bond,radicals formed,enthalpy of homolysis (kJ/mol)
C-B,[BH2] + [CH2]S(C)(=O)=O,449.4
C-S,B[CH2] + C[S](=O)=O,269.3
C-S,BC[S](=O)=O + [CH3],300.9
B-H,[BH]CS(C)(=O)=O + [H],439.0
C-H,B[CH]S(C)(=O)=O + [H],396.8
C-H,BCS([CH2])(=O)=O + [H],437.5

BCS(C)=O

bond,radicals formed,enthalpy of homolysis (kJ/mol)
C-B,[BH2] + [CH2]S(C)=O,435.3
C-S,B[CH2] + C[S]=O,193.1
C-S,BC[S]=O + [CH3],227.4
B-H,[BH]CS(C)=O + [H],435.4
C-H,B[CH]S(C)=O + [H],365.6
C-H,BCS([CH2])=O + [H],423.7

BCSC

bond,radicals formed,enthalpy of homolysis (kJ/mol)
C-B,[BH2] + [CH2]SC,400.3
C-S,B[CH2] + C[S],268.9
C-H,B[CH]SC + [H],313.9